## Calculated conformers (isolated molecules, atoms numbered as in the SMILES, hydrogens last, from a machine-learned potential, ±0.004 eV)

### CC#CC(=O)CC(=O)c1ccncc1

conformer	shape	energy above the lowest (eV)
1	C3-C4-C6-C7 55°; C4-C6-C7-O8 -110°; C6-C7-C9-C10 -180°	0.000
2	C3-C4-C6-C7 -57°; C4-C6-C7-O8 110°; C6-C7-C9-C10 -179°	0.001
3	C3-C4-C6-C7 -62°; C4-C6-C7-O8 106°; C6-C7-C9-C10 2°	0.001
4	C3-C4-C6-C7 -64°; C4-C6-C7-O8 105°; C6-C7-C9-C10 4°	0.001
5	C3-C4-C6-C7 53°; C4-C6-C7-O8 -112°; C6-C7-C9-C10 2°	0.002

### C=C/C=C/C=C\C1CC1

conformer	shape	energy above the lowest (eV)
1	C1-C2-C3-C4 180°; C3-C4-C5-C6 -179°; C5-C6-C7-C8 -77°	0.000
2	C1-C2-C3-C4 179°; C3-C4-C5-C6 -38°; C5-C6-C7-C8 -158°	0.052
3	C1-C2-C3-C4 180°; C3-C4-C5-C6 -28°; C5-C6-C7-C8 -52°	0.122
4	C1-C2-C3-C4 -26°; C3-C4-C5-C6 -179°; C5-C6-C7-C8 -56°	0.129

### C=C/C=C\C=C/C1CC1

conformer	shape	energy above the lowest (eV)
1	C1-C2-C3-C4 180°; C3-C4-C5-C6 179°; C5-C6-C7-C8 77°	0.000
2	C1-C2-C3-C4 177°; C3-C4-C5-C6 -52°; C5-C6-C7-C8 -152°	0.004
3	C1-C2-C3-C4 38°; C3-C4-C5-C6 -171°; C5-C6-C7-C8 147°	0.053
4	C1-C2-C3-C4 -41°; C3-C4-C5-C6 176°; C5-C6-C7-C8 -150°	0.142

### C=C/C=C\C=C\C1CC1

conformer	shape	energy above the lowest (eV)
1	C1-C2-C3-C4 -179°; C3-C4-C5-C6 179°; C5-C6-C7-C8 -18°	0.000
2	C1-C2-C3-C4 -41°; C3-C4-C5-C6 174°; C5-C6-C7-C8 -89°	0.135
3	C1-C2-C3-C4 41°; C3-C4-C5-C6 -176°; C5-C6-C7-C8 -38°	0.148
4	C1-C2-C3-C4 174°; C3-C4-C5-C6 -41°; C5-C6-C7-C8 -46°	0.163

### C=CC(=O)OCC1CC1

conformer	shape	energy above the lowest (eV)
1	C1-C2-C3-O4 -1°; C2-C3-O5-C6 179°; C3-O5-C6-C7 -95°; O5-C6-C7-C8 154°	0.000
2	C1-C2-C3-O4 1°; C2-C3-O5-C6 180°; C3-O5-C6-C7 79°; O5-C6-C7-C8 146°	0.003
3	C1-C2-C3-O4 1°; C2-C3-O5-C6 179°; C3-O5-C6-C7 -180°; O5-C6-C7-C8 -83°	0.009
4	C1-C2-C3-O4 178°; C2-C3-O5-C6 178°; C3-O5-C6-C7 -94°; O5-C6-C7-C8 154°	0.023
5	C1-C2-C3-O4 179°; C2-C3-O5-C6 -179°; C3-O5-C6-C7 180°; O5-C6-C7-C8 82°	0.029

### CS(=O)(=O)[C@H]1CCSC1

conformer	shape	energy above the lowest (eV)
1	C1-S2-C5-C6 180°	0.000
2	C1-S2-C5-C6 66°	0.017
3	C1-S2-C5-C6 -180°	0.035
4	C1-S2-C5-C6 69°	0.044
5	C1-S2-C5-C6 -68°	0.047